## Calculated enthalpies of isomers (gas phase, 298.15 K)

### C9H14O3S (±0.2 kcal/mol)

| isomer | ΔH relative to the lowest isomer listed (kcal/mol) |
| --- | --- |
| C=C[C@H](OC/C=C/SC)OC(C)=O | 0.9 |
| C=C[C@H](OC/C=C\SC)OC(C)=O | 0.0 |

### C14H19N (±0.2 kcal/mol)

| isomer | ΔH relative to the lowest isomer listed (kcal/mol) |
| --- | --- |
| C=C[C@H](Cc1ccccc1)C[C@@H](N)C=C | 0.2 |
| C=C[C@H](Cc1ccccc1)C[C@H](N)C=C | 0.0 |

### C6H8O3 (±0.4 kcal/mol)

| isomer | ΔH relative to the lowest isomer listed (kcal/mol) |
| --- | --- |
| C#CCOCOCC=O | 36.4 |
| C#CCOCOC(C)=O | 10.2 |
| C#CCCOCC(=O)O | 5.3 |
| C#CCCOC(=O)OC | 0.5 |
| C#CCOC(=O)OCC | 1.9 |
| CC#CCOC(=O)OC | 0.0 |
| C#CCOCC(=O)OC | 19.2 |
| COOCc1ccco1 | 50.7 |

### C5H9Br2NO (±0.19 kcal/mol)

| isomer | ΔH relative to the lowest isomer listed (kcal/mol) |
| --- | --- |
| CN[C@H]1[C@H](Br)C[C@@]1(O)Br | 1.2 |
| CN[C@H]1[C@H](Br)C[C@]1(O)Br | 0.0 |
| CN[C@H]1[C@@H](Br)C[C@@]1(O)Br | 2.7 |
| CN[C@H]1[C@@H](Br)C[C@]1(O)Br | 1.7 |